# Computed reaction enthalpies from bond strengths (gas phase, 298.15 K, bond dissociation enthalpies in kJ/mol, ±2 kJ/mol)

C=CCCC(=O)SC + methane, C → propene, C=CC + CCC(=O)SC
Broken: C-C in C=CCCC(=O)SC 421.2, C-H in methane, C 438.0
Formed: C-C in propene, C=CC 423.0, C-H in CCC(=O)SC 425.9
ΔH = 859.2 - 848.9 = 10.3 kJ/mol